## Reaction enthalpies from bond strengths (computed, gas phase, 298.15 K, bond dissociation enthalpies in kcal/mol, ±0.5 kcal/mol)

NC(=O)C1CCNC1 + O (water) -> OC1CCNC1 + NC=O (formamide): ΔH 16.9 kcal/mol
  broken: C-C in NC(=O)C1CCNC1 87.0, O-H in O (water) 118.6
  formed: C-O in OC1CCNC1 94.9, C-H in NC=O (formamide) 93.8

NC(=O)N1CCC(C2CC2)C1 + Br (hydrogen bromide) -> BrC1CC1 (bromocyclopropane) + NC(=O)N1CCCC1: ΔH 8.8 kcal/mol
  broken: C-C in NC(=O)N1CCC(C2CC2)C1 97.9, Br-H in Br (hydrogen bromide) 87.2
  formed: C-Br in BrC1CC1 (bromocyclopropane) 77.5, C-H in NC(=O)N1CCCC1 98.8